## Electron affinities of radicals (calculated, isolated molecules, 298.15 K, ±0.02 eV)

radical,anion,electron affinity (eV)
N#C[CH]CC(C=O)Cc1ccccc1,N#C[CH-]CC(C=O)Cc1ccccc1,1.752
N#C[CH]C(C=O)Cc1ccccc1,N#C[CH-]C(C=O)Cc1ccccc1,2.120
N#CCC[C](C=O)Cc1ccccc1,N#CCC[C-](C=O)Cc1ccccc1,2.317
N#CC[C](C=O)Cc1ccccc1,N#CC[C-](C=O)Cc1ccccc1,2.417
N#Cc1ccc([C](C=O)Cc2cccs2)cc1,N#Cc1ccc([C-](C=O)Cc2cccs2)cc1,2.835
N#CCC[C]([SiH3])C=O,N#CCC[C-]([SiH3])C=O,2.876